Vibrations, computed (gas phase, harmonic):

**C[P@](CF)[C@H]1CCS[C@@H](SCS(C)(=O)=O)C1, C9H18FO2PS3**

Frequencies (harmonic, cm-1): 19, 31, 46, 53, 74, 96, 115, 120, 156, 161, 191, 204, 210, 229, 237, 245, 280, 300, 314, 316, 341, 367, 401, 422, 448, 466, 484, 511, 672, 684, 689, 695, 728, 734, 751, 784, 806, 823, 854, 873, 890, 906, 935, 954, 970, 980, 1017, 1030, 1051, 1069, 1109, 1122, 1145, 1170, 1179, 1210, 1234, 1241, 1263, 1272, 1306, 1320, 1332, 1340, 1348, 1349, 1373, 1388, 1390, 1420, 1460, 1464, 1467, 1471, 1473, 1476, 1483, 1485, 3018, 3028, 3036, 3037, 3042, 3054, 3054, 3062, 3065, 3077, 3105, 3106, 3113, 3124, 3135, 3136, 3168, 3177
Zero-point energy: 169.5 kcal/mol
Entropy at 298.15 K (vibrations below 60 cm^-1 counted as 60): 599.9 J/(mol K)
Rotational constants (GHz): 0.515, 0.204, 0.166

**C[P@](CF)N(C(=O)Nc1cc(Cl)nnn1)c1csnn1, C8H8ClFN7OPS**

Frequencies (harmonic, cm-1): 22, 28, 43, 50, 63, 76, 93, 100, 129, 159, 166, 171, 191, 225, 234, 253, 299, 316, 343, 375, 389, 416, 434, 449, 456, 539, 609, 614, 635, 692, 708, 723, 734, 761, 769, 780, 790, 801, 825, 864, 905, 908, 910, 913, 931, 972, 997, 1014, 1035, 1043, 1078, 1112, 1195, 1235, 1241, 1245, 1280, 1320, 1329, 1337, 1361, 1381, 1459, 1479, 1484, 1526, 1543, 1582, 1610, 1748, 3045, 3054, 3127, 3144, 3164, 3256, 3273, 3472
Zero-point energy: 113.0 kcal/mol
Entropy at 298.15 K (vibrations below 60 cm^-1 counted as 60): 607.5 J/(mol K)
Rotational constants (GHz): 0.388, 0.148, 0.118

**C[P@](CF)N(Cc1cnsn1)c1ncncn1, C8H10FN6PS**

Frequencies (harmonic, cm-1): 24, 26, 38, 53, 72, 100, 123, 155, 177, 215, 221, 230, 264, 284, 329, 370, 388, 412, 467, 528, 564, 600, 620, 677, 694, 705, 719, 736, 757, 813, 824, 839, 847, 881, 901, 914, 928, 990, 991, 1002, 1035, 1048, 1050, 1144, 1178, 1191, 1225, 1260, 1278, 1325, 1328, 1343, 1344, 1385, 1397, 1417, 1426, 1461, 1466, 1475, 1485, 1516, 1536, 1579, 1620, 3043, 3049, 3090, 3118, 3125, 3150, 3159, 3186, 3189, 3230
Zero-point energy: 122.0 kcal/mol
Entropy at 298.15 K (vibrations below 60 cm^-1 counted as 60): 542.5 J/(mol K)
Rotational constants (GHz): 0.512, 0.305, 0.215

**C[P@](CF)[N@]1[C@H](CCB(O)O)[C@@]1(N)Cl, C6H14BClFN2O2P**

Frequencies (harmonic, cm-1): 27, 40, 46, 67, 86, 108, 138, 153, 162, 185, 192, 233, 251, 270, 299, 334, 364, 374, 385, 424, 433, 443, 501, 546, 569, 598, 635, 684, 707, 715, 748, 771, 824, 855, 871, 895, 907, 922, 966, 984, 1026, 1039, 1046, 1058, 1086, 1192, 1198, 1230, 1258, 1292, 1300, 1317, 1334, 1335, 1377, 1390, 1430, 1453, 1462, 1470, 1472, 1476, 1497, 1645, 3022, 3032, 3034, 3042, 3064, 3112, 3112, 3126, 3128, 3132, 3527, 3627, 3859, 3874
Zero-point energy: 136.9 kcal/mol
Entropy at 298.15 K (vibrations below 60 cm^-1 counted as 60): 551.0 J/(mol K)
Rotational constants (GHz): 0.850, 0.322, 0.277

**C[P@](CF)[N@]1[C@@H](CCB(O)O)[C@@]1(N)Cl, C6H14BClFN2O2P**

Frequencies (harmonic, cm-1): 18, 33, 39, 66, 81, 96, 119, 138, 168, 184, 187, 217, 226, 238, 303, 326, 351, 373, 391, 416, 457, 468, 507, 524, 540, 631, 633, 704, 707, 722, 755, 783, 818, 862, 878, 900, 903, 921, 1004, 1010, 1034, 1038, 1045, 1068, 1135, 1170, 1196, 1222, 1256, 1283, 1315, 1318, 1323, 1335, 1356, 1415, 1424, 1460, 1462, 1470, 1476, 1486, 1494, 1664, 3003, 3033, 3044, 3044, 3061, 3095, 3114, 3119, 3127, 3130, 3512, 3605, 3852, 3895
Zero-point energy: 136.9 kcal/mol
Entropy at 298.15 K (vibrations below 60 cm^-1 counted as 60): 557.8 J/(mol K)
Rotational constants (GHz): 0.957, 0.250, 0.218